Computed electron affinities of radicals (isolated molecules, 298.15 K, ±2 kJ/mol)

radical                       anion                          electron affinity (kJ/mol)
COc1cccc(C(=O)CC[NH])c1       COc1cccc(C(=O)CC[NH-])c1       141.1
COc1cccc(C(=O)[CH]CN)c1       COc1cccc(C(=O)[CH-]CN)c1       214.2
[CH2]C(=O)CC(=O)c1cccc(OC)c1  [CH2-]C(=O)CC(=O)c1cccc(OC)c1  234.8
COc1cccc(C(=O)[CH]C(C)=O)c1   COc1cccc(C(=O)[CH-]C(C)=O)c1   287.7
COc1cccc(C(=O)[CH]C=O)c1      COc1cccc(C(=O)[CH-]C=O)c1      292.8